**Conformers, calculated (isolated molecules, atoms numbered as in the SMILES, hydrogens last, ±0.4 kJ/mol)**

CC/C=C\C=C\OC(F)(F)F

{"conformer": "1", "shape": "C1-C2-C3-C4 -113°; C3-C4-C5-C6 -180°; C5-C6-O7-C8 -179°; C6-O7-C8-F9 -60°", "energy_above_the_lowest_kj_per_mol": 0.00}
{"conformer": "2", "shape": "C1-C2-C3-C4 117°; C3-C4-C5-C6 -179°; C5-C6-O7-C8 -169°; C6-O7-C8-F9 -60°", "energy_above_the_lowest_kj_per_mol": 0.04}
{"conformer": "3", "shape": "C1-C2-C3-C4 -111°; C3-C4-C5-C6 -179°; C5-C6-O7-C8 0°; C6-O7-C8-F9 -61°", "energy_above_the_lowest_kj_per_mol": 4.92}
{"conformer": "4", "shape": "C1-C2-C3-C4 -107°; C3-C4-C5-C6 42°; C5-C6-O7-C8 180°; C6-O7-C8-F9 62°", "energy_above_the_lowest_kj_per_mol": 11.24}
{"conformer": "5", "shape": "C1-C2-C3-C4 -1°; C3-C4-C5-C6 -180°; C5-C6-O7-C8 180°; C6-O7-C8-F9 -180°", "energy_above_the_lowest_kj_per_mol": 12.48}

FCNC(=S)NC1CC1

{"conformer": "1", "shape": "F1-C2-N3-C4 88°; C2-N3-C4-S5 13°; N3-C4-N6-C7 -6°; C4-N6-C7-C8 144°", "energy_above_the_lowest_kj_per_mol": 0.00}
{"conformer": "2", "shape": "F1-C2-N3-C4 91°; C2-N3-C4-S5 10°; N3-C4-N6-C7 14°; C4-N6-C7-C8 -80°", "energy_above_the_lowest_kj_per_mol": 1.05}
{"conformer": "3", "shape": "F1-C2-N3-C4 -76°; C2-N3-C4-S5 -167°; N3-C4-N6-C7 179°; C4-N6-C7-C8 84°", "energy_above_the_lowest_kj_per_mol": 3.96}
{"conformer": "4", "shape": "F1-C2-N3-C4 -85°; C2-N3-C4-S5 -16°; N3-C4-N6-C7 -178°; C4-N6-C7-C8 -152°", "energy_above_the_lowest_kj_per_mol": 10.60}

CC(=O)[C@H](O[C@H]1CN[C@H](S(C)(=O)=O)CC[C@H]1F)c1ncsn1

{"conformer": "1", "shape": "C1-C2-C4-O5 168°; C2-C4-O5-C6 76°; C4-O5-C6-C7 101°; N8-C9-S10-C11 60°; C2-C4-C18-N19 53°", "energy_above_the_lowest_kj_per_mol": 0.00}
{"conformer": "2", "shape": "C1-C2-C4-O5 16°; C2-C4-O5-C6 154°; C4-O5-C6-C7 140°; N8-C9-S10-C11 61°; C2-C4-C18-N19 -155°", "energy_above_the_lowest_kj_per_mol": 0.45}
{"conformer": "3", "shape": "C1-C2-C4-O5 13°; C2-C4-O5-C6 -173°; C4-O5-C6-C7 176°; N8-C9-S10-C11 -65°; C2-C4-C18-N19 56°; hydrogen bond N8-H···O12 2.27 Å", "energy_above_the_lowest_kj_per_mol": 1.33}
{"conformer": "4", "shape": "C1-C2-C4-O5 180°; C2-C4-O5-C6 123°; C4-O5-C6-C7 155°; N8-C9-S10-C11 -63°; C2-C4-C18-N19 -165°", "energy_above_the_lowest_kj_per_mol": 7.02}
{"conformer": "5", "shape": "C1-C2-C4-O5 -176°; C2-C4-O5-C6 -64°; C4-O5-C6-C7 121°; N8-C9-S10-C11 55°; C2-C4-C18-N19 -152°", "energy_above_the_lowest_kj_per_mol": 7.26}